Calculated positions (Å), a relaxed molecule. Atoms in the order of the SMILES, hydrogens last

atom x y z
N1 1.780 -1.234 3.915
C2 1.378 -1.230 2.575
C3 1.609 -0.117 1.767
C4 1.142 -0.085 0.459
C5 0.444 -1.169 -0.075
N6 0.005 -1.210 -1.413
C7 -0.665 -0.233 -1.907
C8 -1.214 0.893 -1.144
C9 -1.718 2.030 -1.652
C10 -1.701 2.388 -3.083
O11 -1.135 1.802 -3.973
O12 -2.424 3.508 -3.301
C13 0.255 -2.301 0.721
C14 0.694 -2.321 2.035
H15 1.930 -2.153 4.296
H16 2.559 -0.629 4.112
H17 2.156 0.728 2.163
H18 1.348 0.775 -0.164
H19 -0.897 -0.279 -2.963
H20 -1.264 0.758 -0.071
H21 -2.177 2.755 -0.996
H22 -2.370 3.682 -4.250
H23 -0.251 -3.157 0.298
H24 0.516 -3.197 2.646

Bonds of each atom but hydrogen, with their lengths:
N1: C2 1.399, H15 1.006, H16 1.006
C2: N1 1.399, C3 1.395, C14 1.396
C3: C2 1.395, C4 1.389, H17 1.082
C4: C3 1.389, C5 1.395, H18 1.082
C5: C4 1.395, N6 1.409, C13 1.397
N6: C5 1.409, C7 1.284
C7: N6 1.284, C8 1.467, H19 1.082
C8: C7 1.467, C9 1.343, H20 1.083
C9: C8 1.343, C10 1.475, H21 1.080
C10: C9 1.475, O11 1.207, O12 1.351
O11: C10 1.207
O12: C10 1.351, H22 0.966
C13: C5 1.397, C14 1.386, H23 1.081
C14: C2 1.396, C13 1.386, H24 1.083

Double bonds: N6=C7, C8=C9, C10=O11
Aromatic bonds: C2:C3, C2:C14, C3:C4, C4:C5, C5:C13, C13:C14

SMILES: Nc1ccc(/N=C\C=C/C(=O)O)cc1